**Bond dissociation enthalpy by substituent (computed, gas phase, 298.15 K, ±2 kJ/mol)**

substituent,molecule,product,bond dissociation enthalpy (kJ/mol)
tert-butyl,CC(CCl)CC(C)(C)C,[CH3] + CC(C)(C)C[CH]CCl,357.0
methylthio,CSCC(C)CCl,CSC[CH]CCl + [CH3],364.5
isopropyl,CC(C)CC(C)CCl,CC(C)C[CH]CCl + [CH3],365.8
methyl,CCC(C)CCl,CC[CH]CCl + [CH3],365.9
H,CC(C)CCl,[CH3] + C[CH]CCl,366.0
mercapto,CC(CS)CCl,[CH3] + SC[CH]CCl,367.4
phenyl,CC(CCl)Cc1ccccc1,[CH3] + ClC[CH]Cc1ccccc1,370.1
formyl,CC(CCl)CC=O,[CH3] + O=CC[CH]CCl,371.2

substituent,molecule,product,bond dissociation enthalpy (kJ/mol)
vinyl,C=CCCc1cccc([N+](=O)[O-])c1,[CH2]C=C + [CH2]c1cccc([N+](=O)[O-])c1,265.7
phenyl,O=[N+]([O-])c1cccc(CCc2ccccc2)c1,[CH2]c1cccc([N+](=O)[O-])c1 + [CH2]c1ccccc1,280.9
cyano,N#CCCc1cccc([N+](=O)[O-])c1,[CH2]C#N + [CH2]c1cccc([N+](=O)[O-])c1,297.8
formyl,O=CCCc1cccc([N+](=O)[O-])c1,[CH2]C=O + [CH2]c1cccc([N+](=O)[O-])c1,299.5
cyclopropyl,O=[N+]([O-])c1cccc(CCC2CC2)c1,[CH2]c1cccc([N+](=O)[O-])c1 + [CH2]C1CC1,316.4
chloro,O=[N+]([O-])c1cccc(CCCl)c1,[CH2]c1cccc([N+](=O)[O-])c1 + [CH2]Cl,321.1
ethyl,CCCCc1cccc([N+](=O)[O-])c1,[CH2]CC + [CH2]c1cccc([N+](=O)[O-])c1,326.2
aminomethyl,NCCCc1cccc([N+](=O)[O-])c1,[CH2]CN + [CH2]c1cccc([N+](=O)[O-])c1,330.9

substituent,molecule,product,bond dissociation enthalpy (kJ/mol)
ethynyl,C#CC(N)C(=O)OCN(C)C,C#C[C](N)C(=O)OCN(C)C + [H],297.7
ethyl,CCC(N)C(=O)OCN(C)C,CC[C](N)C(=O)OCN(C)C + [H],331.8
mercapto,CN(C)COC(=O)C(N)S,CN(C)COC(=O)[C](N)S + [H],334.0
nitro,CN(C)COC(=O)C(N)[N+](=O)[O-],CN(C)COC(=O)[C](N)[N+](=O)[O-] + [H],344.1
dimethylamino,CN(C)COC(=O)C(N)N(C)C,CN(C)COC(=O)[C](N)N(C)C + [H],345.9
isopropyl,CC(C)C(N)C(=O)OCN(C)C,CC(C)[C](N)C(=O)OCN(C)C + [H],351.7
tert-butyl,CN(C)COC(=O)C(N)C(C)(C)C,CN(C)COC(=O)[C](N)C(C)(C)C + [H],352.3
bromo,CN(C)COC(=O)C(N)Br,CN(C)COC(=O)[C](N)Br + [H],362.2